# Enthalpies of isomers of C10H11FN4O3S, computed (gas phase, 298.15 K, ±0.3 kcal/mol)

isomer: relative enthalpy (kcal/mol)
N#C[C@H]1OCN(C(=O)Oc2ncc[nH]2)C[C@@H]1SCF: 0.0
N#C[C@H]1OCN(C(=O)Oc2ncc[nH]2)C[C@H]1SCF: 2.0